## Bond dissociation enthalpy by substituent, calculated (gas phase, 298.15 K, machine-learned potential, ±0.02 eV)

substituent: molecule | product | bond dissociation enthalpy (eV)
- phenyl: N#CCC(O)Cc1ccccc1 | N#CCC(O)[CH]c1ccccc1 + [H] | 3.973
- acetamido: CC(=O)NCC(O)CC#N | CC(=O)N[CH]C(O)CC#N + [H] | 4.169
- cyclopropyl: N#CCC(O)CC1CC1 | N#CCC(O)[CH]C1CC1 + [H] | 4.243
- carboxy: N#CCC(O)CC(=O)O | N#CCC(O)[CH]C(=O)O + [H] | 4.267
- nitro: N#CCC(O)C[N+](=O)[O-] | N#CCC(O)[CH][N+](=O)[O-] + [H] | 4.316
- chloro: N#CCC(O)CCl | N#CCC(O)[CH]Cl + [H] | 4.324
- benzyl: N#CCC(O)CCc1ccccc1 | N#CCC(O)[CH]Cc1ccccc1 + [H] | 4.344
- fluoro: N#CCC(O)CF | N#CCC(O)[CH]F + [H] | 4.409